# Calculated vibrations (gas phase, harmonic)

## CC(=O)Nc1ccc(CN)c(C#N)c1, C10H11N3O

Vibrational wavenumbers, cm⁻¹: 27, 40, 57, 71, 114, 122, 143, 167, 239, 260, 314, 320, 372, 386, 413, 468, 516, 524, 544, 568, 609, 633, 664, 734, 764, 790, 864, 878, 886, 901, 928, 996, 997, 1024, 1058, 1103, 1115, 1172, 1184, 1235, 1261, 1277, 1320, 1339, 1378, 1396, 1403, 1424, 1478, 1495, 1497, 1536, 1565, 1626, 1660, 1666, 1769, 2274, 3054, 3055, 3102, 3128, 3172, 3179, 3181, 3256, 3503, 3592, 3635
Zero-point energy: 125.0 kcal/mol
Entropy at 298.15 K (vibrations below 60 cm^-1 counted as 60): 494.8 J/(mol K)
Rotational constants (GHz): 1.621, 0.342, 0.290

## CC(=O)Oc1cc(C(N)=O)ccc1C, C10H11NO3

Vibrational wavenumbers, cm⁻¹: 40, 50, 56, 86, 100, 108, 143, 182, 225, 286, 305, 322, 350, 377, 423, 451, 506, 543, 547, 580, 593, 612, 675, 715, 739, 763, 790, 842, 889, 935, 962, 971, 1018, 1034, 1066, 1071, 1098, 1114, 1160, 1213, 1253, 1255, 1298, 1331, 1378, 1409, 1416, 1451, 1480, 1488, 1490, 1508, 1544, 1622, 1628, 1669, 1758, 1820, 3043, 3066, 3111, 3137, 3143, 3181, 3183, 3198, 3218, 3600, 3732
Zero-point energy: 123.4 kcal/mol
Entropy at 298.15 K (vibrations below 60 cm^-1 counted as 60): 495.5 J/(mol K)
Rotational constants (GHz): 1.285, 0.417, 0.342

## CC(=O)Oc1cc(C=O)ccc1C(C)C, C12H14O3

Vibrational wavenumbers, cm⁻¹: 47, 57, 62, 75, 87, 90, 136, 152, 216, 235, 241, 261, 270, 276, 319, 385, 392, 415, 503, 524, 563, 578, 602, 640, 689, 732, 760, 805, 854, 880, 910, 923, 936, 976, 977, 994, 1021, 1033, 1070, 1076, 1105, 1141, 1175, 1181, 1221, 1249, 1281, 1306, 1320, 1347, 1389, 1403, 1405, 1410, 1423, 1457, 1480, 1488, 1495, 1498, 1510, 1516, 1542, 1621, 1662, 1756, 1821, 2929, 3035, 3037, 3065, 3069, 3107, 3115, 3119, 3131, 3142, 3183, 3184, 3186, 3209
Zero-point energy: 147.9 kcal/mol
Entropy at 298.15 K (vibrations below 60 cm^-1 counted as 60): 523.6 J/(mol K)
Rotational constants (GHz): 0.841, 0.425, 0.318

## CC(=O)Oc1cc(N(C)C)ccc1C1CC1, C13H17NO2

Vibrational wavenumbers, cm⁻¹: 41, 48, 54, 64, 77, 90, 100, 150, 162, 184, 199, 231, 268, 288, 313, 340, 380, 436, 448, 478, 513, 548, 572, 605, 620, 678, 690, 736, 770, 797, 818, 835, 846, 894, 917, 942, 948, 961, 1000, 1032, 1055, 1069, 1081, 1083, 1085, 1128, 1133, 1134, 1162, 1179, 1204, 1215, 1228, 1255, 1258, 1269, 1311, 1336, 1382, 1406, 1408, 1446, 1467, 1473, 1480, 1486, 1487, 1497, 1504, 1514, 1518, 1536, 1564, 1610, 1676, 1818, 2982, 2988, 3065, 3089, 3091, 3134, 3140, 3143, 3144, 3149, 3153, 3181, 3186, 3226, 3228, 3233, 3245
Zero-point energy: 174.3 kcal/mol
Entropy at 298.15 K (vibrations below 60 cm^-1 counted as 60): 545.4 J/(mol K)
Rotational constants (GHz): 0.823, 0.367, 0.275